## Computed geometry and vibrations (gas phase, Å, at the energy minimum)

### 2-tert-butylthiophene, CC(C)(C)c1cccs1, C8H12S

Vibrational wavenumbers, cm⁻¹: 29, 141, 200, 242, 284, 309, 318, 322, 327, 391, 436, 537, 546, 613, 666, 706, 760, 836, 842, 870, 913, 946, 957, 965, 1035, 1056, 1068, 1082, 1107, 1233, 1247, 1278, 1298, 1383, 1401, 1402, 1429, 1485, 1485, 1489, 1494, 1508, 1510, 1526, 1574, 3028, 3030, 3034, 3105, 3108, 3112, 3113, 3116, 3116, 3214, 3228, 3255
Zero-point energy: 471 kJ/mol
Entropy at 298.15 K (vibrations below 60 cm^-1 counted as 60): 392.6 J/(mol K)
Rotational constants (GHz): 2.524, 1.088, 0.911

21
C8H12S
H -1.5668 1.3397 2.0090
C -0.2221 0.7019 0.4385
H -1.1752 -0.3868 2.0580
C -0.1979 -2.4560 -1.9563
H 0.8331 1.9376 1.8475
H 1.2887 0.2346 1.9294
C 1.1639 -1.2973 -0.4838
C 1.0236 1.0454 1.2509
H 1.8758 1.2474 0.6021
H -2.3062 0.2290 0.8515
S -1.2020 -1.1776 -1.4167
C -0.5627 1.8831 -0.4755
H 0.2520 2.0797 -1.1720
H -1.4638 1.6841 -1.0557
C -1.3900 0.4533 1.3980
H 1.8216 -3.1081 -1.5797
C 0.0318 -0.5338 -0.3925
C 1.0351 -2.3977 -1.3781
H -0.7334 2.7801 0.1215
H -0.5707 -3.1749 -2.6654
H 2.0652 -1.0837 0.0694

### Cc1ccc(-c2cc(C(C)C)n[nH]2)cc1, C13H16N2

Vibrational wavenumbers, cm⁻¹: 16, 21, 44, 60, 79, 123, 172, 211, 233, 259, 290, 318, 340, 350, 412, 420, 449, 492, 512, 542, 594, 647, 674, 699, 727, 734, 807, 813, 838, 852, 907, 933, 964, 975, 983, 985, 995, 1009, 1040, 1060, 1065, 1102, 1132, 1142, 1160, 1202, 1205, 1222, 1246, 1289, 1322, 1340, 1348, 1353, 1401, 1418, 1418, 1425, 1448, 1475, 1493, 1497, 1497, 1497, 1504, 1510, 1524, 1553, 1612, 1628, 1671, 3030, 3032, 3039, 3060, 3102, 3106, 3109, 3118, 3120, 3129, 3169, 3173, 3186, 3194, 3257, 3678
Zero-point energy: 693 kJ/mol
Entropy at 298.15 K (vibrations below 60 cm^-1 counted as 60): 506.8 J/(mol K)
Rotational constants (GHz): 1.891, 0.249, 0.233

31
C13H16N2
H -3.9302 1.2565 -0.1718
C 2.0331 -0.4306 2.6793
H 4.2771 -0.6822 4.1338
C -3.0862 0.8008 -2.1141
H 2.7068 -0.5897 -1.1077
H 0.0676 0.2493 2.1564
C -3.7401 -0.5734 -2.2422
H 1.3371 1.0995 -2.0926
C 3.5167 -0.8614 0.8539
H -4.9102 1.8115 -1.5291
C 3.2933 -0.8263 2.2290
C 2.5145 -0.5198 -0.0450
N 0.4477 0.8061 -1.7338
C 1.0297 -0.0793 1.7879
C -3.8875 1.6945 -1.1702
H -3.1825 -1.2107 -2.9268
N -0.6673 1.0827 -2.4384
H -4.7616 -0.4786 -2.6107
C 0.1951 0.2560 -0.5217
C 1.2567 -0.1192 0.4105
C 4.3668 -1.2311 3.1982
C -1.6662 0.6783 -1.6586
H -1.7435 -0.2704 0.3719
H 5.3573 -1.0467 2.7866
H 1.8396 -0.3847 3.7432
H -3.0525 1.2679 -3.0997
H 4.4846 -1.1692 0.4799
H 4.2967 -2.2946 3.4300
H -3.4353 2.6815 -1.0864
C -1.1793 0.1547 -0.4396
H -3.7779 -1.0714 -1.2722

### Fc1ccc([C@H](Cl)CCOc2ccccc2)cc1, C15H14ClFO

Vibrational wavenumbers, cm⁻¹: 14, 32, 37, 52, 76, 109, 156, 178, 205, 218, 245, 291, 352, 412, 418, 419, 426, 436, 469, 515, 525, 551, 616, 622, 640, 702, 705, 737, 765, 805, 816, 832, 832, 849, 865, 898, 910, 948, 963, 978, 980, 998, 1015, 1034, 1046, 1079, 1093, 1104, 1114, 1121, 1171, 1178, 1194, 1225, 1228, 1249, 1268, 1279, 1288, 1321, 1326, 1332, 1359, 1373, 1380, 1424, 1452, 1480, 1492, 1519, 1537, 1552, 1638, 1644, 1653, 1659, 3020, 3055, 3069, 3109, 3131, 3184, 3185, 3190, 3192, 3203, 3212, 3215, 3218, 3222
Zero-point energy: 668 kJ/mol
Entropy at 298.15 K (vibrations below 60 cm^-1 counted as 60): 533.2 J/(mol K)
Rotational constants (GHz): 0.468, 0.244, 0.179

32
C15H14ClFO
C 1.0530 0.5447 1.2990
H -1.0352 4.5433 -2.7729
C 1.5897 -1.8515 0.7601
H 1.2741 1.3813 1.9666
C -0.5307 3.7884 -2.1882
C -0.6000 -2.8056 1.5940
H -0.5292 2.4622 0.9327
C -1.9615 -3.0304 1.4438
C 1.1280 2.0465 -2.0080
C -0.8823 3.5771 -0.8641
H 0.0469 -1.2959 -1.3649
H -1.6645 4.1700 -0.4114
C 0.1349 -2.1845 0.5846
H 2.0233 -1.6162 -0.2068
C 0.7652 1.8375 -0.6764
H -2.5447 -3.5178 2.2108
C -1.8792 -2.0022 -0.7484
H 2.8896 -0.4695 1.7581
C -0.2405 2.6049 -0.0969
O 1.4532 0.8570 -0.0269
C -2.5748 -2.6204 0.2722
C 1.8228 -0.6883 1.7196
H -2.3955 -1.7014 -1.6475
H 0.7695 3.1719 -3.7860
C -0.5146 -1.7883 -0.5820
H 1.9168 1.4410 -2.4311
C 0.4822 3.0166 -2.7557
Cl 2.5148 -3.2725 1.3611
H -0.0223 0.3508 1.3246
F -3.8913 -2.8371 0.1228
H -0.1003 -3.1339 2.4952
H 1.5026 -0.9776 2.7219

### CN1CCC[C@H](/C=N/O)C1, C7H14N2O

Vibrational wavenumbers, cm⁻¹: 57, 94, 141, 192, 245, 267, 298, 315, 365, 392, 395, 419, 503, 519, 548, 684, 798, 873, 889, 904, 930, 965, 974, 1033, 1040, 1062, 1084, 1124, 1136, 1168, 1179, 1203, 1219, 1266, 1281, 1309, 1329, 1337, 1353, 1364, 1393, 1395, 1417, 1449, 1460, 1490, 1494, 1496, 1499, 1513, 1513, 1699, 2897, 2907, 2941, 3027, 3046, 3069, 3074, 3075, 3077, 3086, 3095, 3124, 3137, 3847
Zero-point energy: 559 kJ/mol
Entropy at 298.15 K (vibrations below 60 cm^-1 counted as 60): 409.8 J/(mol K)
Rotational constants (GHz): 2.175, 0.805, 0.693

24
C7H14N2O
H -1.5250 1.3526 0.2490
C -0.7668 0.8548 -0.3819
C 0.6014 -0.7385 1.5909
C -0.1540 -1.3463 -1.3586
H 0.9197 -1.1794 -1.3748
O 0.2605 -2.6829 -3.0615
C 0.8230 2.6025 -0.0711
H 0.0357 1.2769 2.1129
H 1.3979 -1.2307 1.0307
H -1.5393 -0.7701 1.7229
H 0.1231 3.2080 0.5260
H 1.7600 1.0736 1.7709
H 0.7153 -1.0255 2.6368
N 0.5766 1.1809 0.0717
C -0.7619 -1.1768 1.0702
H 0.7196 2.8894 -1.1163
H -0.8583 -2.2626 1.0889
C -1.0127 -0.6529 -0.3490
H -0.2729 -3.2326 -3.6390
H 1.8369 2.8325 0.2522
N -0.7040 -2.1252 -2.2024
H -2.0504 -0.8449 -0.6246
C 0.7628 0.7658 1.4549
H -0.8872 1.2312 -1.3987

### C#CCCC(=O)O[C@H](C)CC(N)=O, C9H13NO3

Vibrational wavenumbers, cm⁻¹: 39, 67, 88, 91, 111, 127, 151, 186, 216, 240, 264, 289, 335, 371, 424, 462, 499, 512, 535, 565, 589, 614, 665, 674, 693, 725, 849, 858, 869, 898, 929, 966, 1005, 1031, 1055, 1084, 1115, 1164, 1172, 1187, 1243, 1258, 1281, 1320, 1361, 1369, 1397, 1405, 1414, 1426, 1458, 1482, 1487, 1498, 1506, 1659, 1756, 1772, 2177, 3048, 3055, 3063, 3075, 3099, 3108, 3119, 3134, 3137, 3145, 3443, 3553, 3679
Zero-point energy: 560 kJ/mol
Entropy at 298.15 K (vibrations below 60 cm^-1 counted as 60): 489.7 J/(mol K)
Rotational constants (GHz): 0.943, 0.737, 0.503

26
C9H13NO3
H -0.2891 -3.3515 0.1451
C -2.6351 -0.8906 0.2560
H 3.6616 1.1714 0.3373
H -0.5795 -2.2245 1.4850
H -2.7278 -2.9825 0.4575
C 1.6405 0.5304 0.0177
C 2.9816 0.4052 0.7065
H -1.5084 1.7258 -1.9346
C -0.3578 2.1547 -0.3557
C -2.9560 0.2430 0.5111
H 2.8675 0.5298 1.7822
C 0.1862 -1.3436 -0.3007
H -2.1831 -2.4104 -1.1141
H 3.4208 -0.5708 0.5113
H 1.6606 2.6585 -0.0135
H 1.7529 0.3570 -1.0506
O 0.7941 -0.5171 0.5559
C 0.9799 1.8648 0.3032
O 0.2808 -1.2748 -1.5049
H 0.8296 1.9786 1.3755
O -1.1521 2.9141 0.1701
H -3.2026 1.2560 0.7217
H -0.1048 0.7585 -1.8504
C -2.1224 -2.2271 -0.0416
N -0.5740 1.6081 -1.5809
C -0.6631 -2.3630 0.4108